## Effects of one substituent, computed (isolated molecules, 298.15 K, ±2 kJ/mol)

### Bond dissociation enthalpy

substituent,molecule,product,bond dissociation enthalpy (kJ/mol)
formyl,N#CC(C=O)CC=O,N#C[CH]C=O + [CH2]C=O,296
H,CC(C#N)C=O,[CH3] + N#C[CH]C=O,327
ethyl,CCCC(C#N)C=O,[CH2]CC + N#C[CH]C=O,326
fluoro,N#CC(C=O)CF,N#C[CH]C=O + [CH2]F,320
fluoromethyl,N#CC(C=O)CCF,N#C[CH]C=O + [CH2]CF,328
trifluoromethoxy,N#CC(C=O)COC(F)(F)F,N#C[CH]C=O + [CH2]OC(F)(F)F,314

substituent,molecule,product,bond dissociation enthalpy (kJ/mol)
methoxy,COC(NC(=O)c1ccccc1)OC(C)=O,COC([NH])OC(C)=O + O=[C]c1ccccc1,409
H,CC(=O)OCNC(=O)c1ccccc1,CC(=O)OC[NH] + O=[C]c1ccccc1,412
formyl,CC(=O)OC(C=O)NC(=O)c1ccccc1,CC(=O)OC([NH])C=O + O=[C]c1ccccc1,407
dimethylamino,CC(=O)OC(NC(=O)c1ccccc1)N(C)C,CC(=O)OC([NH])N(C)C + O=[C]c1ccccc1,402
cyano,CC(=O)OC(C#N)NC(=O)c1ccccc1,CC(=O)OC([NH])C#N + O=[C]c1ccccc1,412
ethynyl,C#CC(NC(=O)c1ccccc1)OC(C)=O,C#CC([NH])OC(C)=O + O=[C]c1ccccc1,409
methyl,CC(=O)OC(C)NC(=O)c1ccccc1,CC(=O)OC(C)[NH] + O=[C]c1ccccc1,404
carboxy,CC(=O)OC(NC(=O)c1ccccc1)C(=O)O,CC(=O)OC([NH])C(=O)O + O=[C]c1ccccc1,414
methylsulfonyl,CC(=O)OC(NC(=O)c1ccccc1)S(C)(=O)=O,CC(=O)OC([NH])S(C)(=O)=O + O=[C]c1ccccc1,397
fluoro,CC(=O)OC(F)NC(=O)c1ccccc1,CC(=O)OC([NH])F + O=[C]c1ccccc1,409
bromo,CC(=O)OC(Br)NC(=O)c1ccccc1,CC(=O)OC([NH])Br + O=[C]c1ccccc1,396
hydroxy,CC(=O)OC(O)NC(=O)c1ccccc1,CC(=O)OC([NH])O + O=[C]c1ccccc1,410
chloro,CC(=O)OC(Cl)NC(=O)c1ccccc1,CC(=O)OC([NH])Cl + O=[C]c1ccccc1,403
tert-butyl,CC(=O)OC(NC(=O)c1ccccc1)C(C)(C)C,CC(=O)OC([NH])C(C)(C)C + O=[C]c1ccccc1,400
amino,CC(=O)OC(N)NC(=O)c1ccccc1,CC(=O)OC([NH])N + O=[C]c1ccccc1,404
acetoxy,CC(=O)OC(NC(=O)c1ccccc1)OC(C)=O,CC(=O)OC([NH])OC(C)=O + O=[C]c1ccccc1,406
trifluoromethyl,CC(=O)OC(NC(=O)c1ccccc1)C(F)(F)F,CC(=O)OC([NH])C(F)(F)F + O=[C]c1ccccc1,405
methylthio,CSC(NC(=O)c1ccccc1)OC(C)=O,CSC([NH])OC(C)=O + O=[C]c1ccccc1,396
acetamido,CC(=O)NC(NC(=O)c1ccccc1)OC(C)=O,CC(=O)NC([NH])OC(C)=O + O=[C]c1ccccc1,414
mercapto,CC(=O)OC(S)NC(=O)c1ccccc1,CC(=O)OC([NH])S + O=[C]c1ccccc1,396
aminomethyl,CC(=O)OC(CN)NC(=O)c1ccccc1,CC(=O)OC([NH])CN + O=[C]c1ccccc1,410
methoxycarbonyl,COC(=O)C(NC(=O)c1ccccc1)OC(C)=O,COC(=O)C([NH])OC(C)=O + O=[C]c1ccccc1,408
nitro,CC(=O)OC(NC(=O)c1ccccc1)[N+](=O)[O-],CC(=O)OC([NH])[N+](=O)[O-] + O=[C]c1ccccc1,403
cyclopropyl,CC(=O)OC(NC(=O)c1ccccc1)C1CC1,CC(=O)OC([NH])C1CC1 + O=[C]c1ccccc1,407
hydroxymethyl,CC(=O)OC(CO)NC(=O)c1ccccc1,CC(=O)OC([NH])CO + O=[C]c1ccccc1,415
acetyl,CC(=O)OC(NC(=O)c1ccccc1)C(C)=O,CC(=O)OC([NH])C(C)=O + O=[C]c1ccccc1,407
isopropyl,CC(=O)OC(NC(=O)c1ccccc1)C(C)C,CC(=O)OC([NH])C(C)C + O=[C]c1ccccc1,405
ethyl,CCC(NC(=O)c1ccccc1)OC(C)=O,CCC([NH])OC(C)=O + O=[C]c1ccccc1,408
carbamoyl,CC(=O)OC(NC(=O)c1ccccc1)C(N)=O,CC(=O)OC([NH])C(N)=O + O=[C]c1ccccc1,415
vinyl,C=CC(NC(=O)c1ccccc1)OC(C)=O,C=CC([NH])OC(C)=O + O=[C]c1ccccc1,407

### Proton affinity

substituent,molecule,product,proton affinity (kJ/mol)
hydroxy,NC(=O)CS(=O)(=O)NCO,NC(=O)CS(=O)(=[OH+])NCO,820
methylsulfonyl,CS(=O)(=O)CNS(=O)(=O)CC(N)=O,CS(=O)(=O)CNS(=O)(=[OH+])CC(N)=O,851
cyano,N#CCNS(=O)(=O)CC(N)=O,N#CCNS(=O)(=[OH+])CC(N)=O,796
carboxy,NC(=O)CS(=O)(=O)NCC(=O)O,NC(=O)CS(=O)(=[OH+])NCC(=O)O,858
benzyl,NC(=O)CS(=O)(=O)NCCc1ccccc1,NC(=O)CS(=O)(=[OH+])NCCc1ccccc1,864
hydroxymethyl,NC(=O)CS(=O)(=O)NCCO,NC(=O)CS(=O)(=[OH+])NCCO,852
formyl,NC(=O)CS(=O)(=O)NCC=O,NC(=O)CS(=O)(=[OH+])NCC=O,849
acetyl,CC(=O)CNS(=O)(=O)CC(N)=O,CC(=O)CNS(=O)(=[OH+])CC(N)=O,863